## Conformers of C#CCNC(=O)NO, calculated (gas phase, atoms numbered as in the SMILES, hydrogens last, machine-learned potential, ±0.004 eV)

conformer: shape | energy above the lowest (eV)
1: C2-C3-N4-C5 -170°; C3-N4-C5-O6 5°; N4-C5-N7-O8 24°; C5-N7-O8-H14 -123° | 0.000
2: C2-C3-N4-C5 96°; C3-N4-C5-O6 11°; N4-C5-N7-O8 25°; C5-N7-O8-H14 -124° | 0.001
3: C2-C3-N4-C5 -175°; C3-N4-C5-O6 8°; N4-C5-N7-O8 -172°; C5-N7-O8-H14 0°; hydrogen bond O8-H···O6 1.93 Å | 0.097
4: C2-C3-N4-C5 -92°; C3-N4-C5-O6 -12°; N4-C5-N7-O8 171°; C5-N7-O8-H14 1°; hydrogen bond O8-H···O6 1.92 Å | 0.098
5: C2-C3-N4-C5 68°; C3-N4-C5-O6 -178°; N4-C5-N7-O8 -176°; C5-N7-O8-H14 0°; hydrogen bond O8-H···O6 1.91 Å | 0.102